# Bond dissociation enthalpies (computed, isolated molecules, 298.15 K, ±2 kJ/mol)

## CC#CC(O)CC(=O)CC(C)C

| bond | radicals formed | bond dissociation enthalpy (kJ/mol) |
| --- | --- | --- |
| C-C | CC#C[CH]O + [CH2]C(=O)CC(C)C | 297.8 |
| C-C | [CH2]C(=O)CC(O)C#CC + C[CH]C (isopropyl radical) | 346.5 |
| C-H | CC#C[C](O)CC(=O)CC(C)C + [H] (hydrogen atom) | 350.4 |
| C-O | CC#C[CH]CC(=O)CC(C)C + [OH] (hydroxyl radical) | 350.5 |
| C-C | CC#CC(O)C[C]=O + [CH2]C(C)C | 358.0 |
| C-C | [CH2]C(O)C#CC + CC(C)C[C]=O | 362.8 |
| C-C | CC#CC(O)CC(=O)C[CH]C + [CH3] (methyl radical) | 367.9 |
| C-H | [CH2]C#CC(O)CC(=O)CC(C)C + [H] (hydrogen atom) | 381.7 |
| C-H | CC#CC(O)CC(=O)[CH]C(C)C + [H] (hydrogen atom) | 383.4 |
| C-H | CC#CC(O)[CH]C(=O)CC(C)C + [H] (hydrogen atom) | 397.7 |
| C-H | CC#CC(O)CC(=O)C[C](C)C + [H] (hydrogen atom) | 404.2 |
| C-H | [CH2]C(C)CC(=O)CC(O)C#CC + [H] (hydrogen atom) | 425.6 |
| O-H | CC#CC([O])CC(=O)CC(C)C + [H] (hydrogen atom) | 456.6 |
| C-C | [C]#CC + CC(C)CC(=O)C[CH]O | 492.0 |
| C-C | [CH3] (methyl radical) + [C]#CC(O)CC(=O)CC(C)C | 525.2 |

## CC#CCC(=O)CC(O)C#CC

| bond | radicals formed | bond dissociation enthalpy (kJ/mol) |
| --- | --- | --- |
| C-C | [CH2]C(=O)CC#CC + CC#C[CH]O | 294.1 |
| C-C | [CH2]C#CC + CC#CC(O)C[C]=O | 303.3 |
| C-H | CC#C[CH]C(=O)CC(O)C#CC + [H] (hydrogen atom) | 345.2 |
| C-O | CC#C[CH]CC(=O)CC#CC + [OH] (hydroxyl radical) | 350.5 |
| C-H | CC#CCC(=O)C[C](O)C#CC + [H] (hydrogen atom) | 351.4 |
| C-C | CC#CC[C]=O + [CH2]C(O)C#CC | 366.1 |
| C-H | [CH2]C#CC(O)CC(=O)CC#CC + [H] (hydrogen atom) | 381.1 |
| C-H | [CH2]C#CCC(=O)CC(O)C#CC + [H] (hydrogen atom) | 381.4 |
| C-H | CC#CCC(=O)[CH]C(O)C#CC + [H] (hydrogen atom) | 394.5 |
| O-H | CC#CCC(=O)CC([O])C#CC + [H] (hydrogen atom) | 452.9 |
| C-C | [C]#CC + [CH2]C(=O)CC(O)C#CC | 492.1 |
| C-C | CC#CCC(=O)C[CH]O + [C]#CC | 492.5 |
| C-C | [C]#CC(O)CC(=O)CC#CC + [CH3] (methyl radical) | 524.9 |
| C-C | [CH3] (methyl radical) + [C]#CCC(=O)CC(O)C#CC | 528.7 |